Electron affinities of radicals, computed (isolated molecules, 298.15 K, ±0.019 eV):

| radical | anion | electron affinity (eV) |
| --- | --- | --- |
| CS(=O)(=O)[CH]BC1CO1 | CS(=O)(=O)[CH-]BC1CO1 | 3.464 |
| [CH2]S(=O)(=O)CBN | [CH2-]S(=O)(=O)CBN | 2.183 |
| CS(=O)(=O)[CH]BN | CS(=O)(=O)[CH-]BN | 2.638 |
| CS(=O)(=O)CB[NH] | CS(=O)(=O)CB[NH-] | 3.015 |